## Conformers, computed (isolated molecules, atoms numbered as in the SMILES, hydrogens last, from a machine-learned potential, ±0.4 kJ/mol)

### CC(C)(C)c1cocc1C(N)=O

conformer: shape | relative energy (kJ/mol)
1: C1-C2-C5-C6 128°; C8-C9-C10-N11 -30°; C9-C10-N11-H24 -175° | 0.00
2: C1-C2-C5-C6 109°; C8-C9-C10-N11 -130°; C9-C10-N11-H24 22° | 14.35

### O=C=NCc1cccs1

1: C2-N3-C4-C5 16°; N3-C4-C5-C6 -106° | 0.00
2: C2-N3-C4-C5 -162°; N3-C4-C5-C6 127° | 5.09

### COC(=O)C[C@@H](C(=O)O)C(F)F

1: C1-O2-C3-O4 0°; O2-C3-C5-C6 -164°; C3-C5-C6-C7 69°; C5-C6-C7-O8 4°; C6-C7-O9-H19 180° | 0.00
2: C1-O2-C3-O4 0°; O2-C3-C5-C6 179°; C3-C5-C6-C7 -63°; C5-C6-C7-O8 -35°; C6-C7-O9-H19 180° | 4.19
3: C1-O2-C3-O4 -1°; O2-C3-C5-C6 154°; C3-C5-C6-C7 149°; C5-C6-C7-O8 -10°; C6-C7-O9-H19 179° | 4.72
4: C1-O2-C3-O4 -2°; O2-C3-C5-C6 160°; C3-C5-C6-C7 81°; C5-C6-C7-O8 121°; C6-C7-O9-H19 0°; hydrogen bond O9-H···O4 1.75 Å | 5.07
5: C1-O2-C3-O4 0°; O2-C3-C5-C6 -179°; C3-C5-C6-C7 -59°; C5-C6-C7-O8 140°; C6-C7-O9-H19 -179° | 5.72

### NC(=O)C1=C[C@@H]([C@H]2CO2)C1

1: H11-N1-C2-O3 -174°; N1-C2-C4-C5 -2°; C5-C6-C7-C8 -153° | 0.00
2: H11-N1-C2-O3 -171°; N1-C2-C4-C5 -180°; C5-C6-C7-C8 -26° | 2.13
3: H11-N1-C2-O3 162°; N1-C2-C4-C5 -17°; C5-C6-C7-C8 -32° | 2.29
4: H11-N1-C2-O3 4°; N1-C2-C4-C5 179°; C5-C6-C7-C8 73° | 3.66

### O=S(=O)(Nc1ccc(NO)cc1Br)c1ccccc1

1: O1-S2-N4-C5 174°; S2-N4-C5-C6 71°; C7-C8-N9-O10 -158°; C8-N9-O10-H24 -123°; O1-S2-C14-C15 168° | 0.00
2: O1-S2-N4-C5 -57°; S2-N4-C5-C6 69°; C7-C8-N9-O10 157°; C8-N9-O10-H24 123°; O1-S2-C14-C15 -153° | 0.15
3: O1-S2-N4-C5 -55°; S2-N4-C5-C6 70°; C7-C8-N9-O10 -29°; C8-N9-O10-H24 123°; O1-S2-C14-C15 -152° | 1.56
4: O1-S2-N4-C5 174°; S2-N4-C5-C6 71°; C7-C8-N9-O10 27°; C8-N9-O10-H24 -122°; O1-S2-C14-C15 167° | 1.62

### O=S(=O)(Nc1ccccc1)c1cncc(/C=N\O)n1

1: O1-S2-N4-C5 -169°; S2-N4-C5-C6 -63°; O1-S2-C11-C12 -119°; C14-C15-C16-N17 -4°; C16-N17-O18-H29 -179° | 0.00
2: O1-S2-N4-C5 -62°; S2-N4-C5-C6 59°; O1-S2-C11-C12 -14°; C14-C15-C16-N17 177°; C16-N17-O18-H29 2°; hydrogen bond O18-H···N19 1.77 Å | 3.95
3: O1-S2-N4-C5 -61°; S2-N4-C5-C6 -119°; O1-S2-C11-C12 -14°; C14-C15-C16-N17 177°; C16-N17-O18-H29 2°; hydrogen bond O18-H···N19 1.77 Å | 3.96